Computed electron affinities of radicals (isolated molecules, 298.15 K, from a machine-learned potential, ±0.02 eV)

radical                    anion                       electron affinity (eV)
[O]N1CC(C2CC2)CC1=O        O=C1CC(C2CC2)CN1[O-]        1.602
CSc1cccc(O[CH]C(N)=O)c1    CSc1cccc(O[CH-]C(N)=O)c1    1.651
CC[C]1CC(c2ccccc2)CCC1=O   CC[C-]1CC(c2ccccc2)CCC1=O   1.662
CC#C[CH]C(N)=O             CC#C[CH-]C(N)=O             1.704
CCC1CC(c2ccccc2)C[CH]C1=O  CCC1CC(c2ccccc2)C[CH-]C1=O  1.812
O=C1[CH]C(C2CC2)CN1O       O=C1[CH-]C(C2CC2)CN1O       2.024
[S]C=C=CCS                 [S-]C=C=CCS                 2.405
[S]CC=C=CS                 [S-]CC=C=CS                 2.436
CC#CCC([NH])=O             CC#CCC([NH-])=O             2.870
CSc1cccc(OCC([NH])=O)c1    CSc1cccc(OCC([NH-])=O)c1    3.316